**Effects of one substituent (computed, isolated molecules, 298.15 K, ±0.5 kcal/mol)**

**Bond dissociation enthalpy**

substituent	molecule	product	bond dissociation enthalpy (kcal/mol)
trifluoromethyl	CC(=O)OCS(=O)(=O)NCC(F)(F)F	CC(=O)OCS([NH])(=O)=O + [CH2]C(F)(F)F	90.6
bromo	CC(=O)OCS(=O)(=O)NCBr	CC(=O)OCS([NH])(=O)=O + [CH2]Br	90.7
isopropyl	CC(=O)OCS(=O)(=O)NCC(C)C	CC(=O)OCS([NH])(=O)=O + [CH2]C(C)C	92.2
methylsulfonyl	CC(=O)OCS(=O)(=O)NCS(C)(=O)=O	CC(=O)OCS([NH])(=O)=O + [CH2]S(C)(=O)=O	92.7
acetoxy	CC(=O)OCNS(=O)(=O)COC(C)=O	[CH2]OC(C)=O + CC(=O)OCS([NH])(=O)=O	96.3

substituent	molecule	product	bond dissociation enthalpy (kcal/mol)
cyclopropyl	CC(=O)ONC(=O)NC1CC1	CC(=O)ONC(=O)[N]C1CC1 + [H]	97.7
aminomethyl	CC(=O)ONC(=O)NCN	CC(=O)ONC(=O)[N]CN + [H]	106.0
benzyl	CC(=O)ONC(=O)NCc1ccccc1	CC(=O)ONC(=O)[N]Cc1ccccc1 + [H]	106.3
H	CC(=O)ONC(N)=O	CC(=O)ONC([NH])=O + [H]	111.1
methoxycarbonyl	COC(=O)NC(=O)NOC(C)=O	COC(=O)[N]C(=O)NOC(C)=O + [H]	116.3

**Deprotonation enthalpy**

substituent	molecule	product	deprotonation enthalpy (kcal/mol)
nitro	O=[N+]([O-])CC#CCC1CC1	O=[N+]([O-])[CH-]C#CCC1CC1	340.3
acetyl	CC(=O)CC#CCC1CC1	CC(=O)[CH-]C#CCC1CC1	350.8
methylsulfonyl	CS(=O)(=O)CC#CCC1CC1	CS(=O)(=O)[CH-]C#CCC1CC1	351.3
carboxy	O=C(O)CC#CCC1CC1	O=C(O)[CH-]C#CCC1CC1	351.6
methoxycarbonyl	COC(=O)CC#CCC1CC1	COC(=O)[CH-]C#CCC1CC1	354.2